**Computed isomers (gas phase, 298.15 K, machine-learned potential, ±0.3 kcal/mol)**

C5H3N3S

{"isomer": "c1cnc2nsnc2c1", "relative_enthalpy_kcal_per_mol": 0.0}
{"isomer": "c1cc2nsnc2cn1", "relative_enthalpy_kcal_per_mol": 2.0}
{"isomer": "N#Cc1cnc(S)cn1", "relative_enthalpy_kcal_per_mol": 9.4}
{"isomer": "c1nc2cnncc2s1", "relative_enthalpy_kcal_per_mol": 16.6}
{"isomer": "c1nncc2nscc12", "relative_enthalpy_kcal_per_mol": 26.0}
{"isomer": "C#Cc1ncnc(S)n1", "relative_enthalpy_kcal_per_mol": 36.4}

C11H22SSi

{"isomer": "C=C[C@@H](C[C@H](C=C)[Si](C)(C)C)SC", "relative_enthalpy_kcal_per_mol": 0.0}
{"isomer": "C=C[C@H](C[C@H](C=C)SC)[Si](C)(C)C", "relative_enthalpy_kcal_per_mol": 0.3}

C11H15FN4O5

{"isomer": "NNc1cc[nH]c1O[C@@H]1OCN(C(=O)CF)C[C@@H]1C(=O)O", "relative_enthalpy_kcal_per_mol": 0.0}
{"isomer": "NNc1cc[nH]c1O[C@@H]1OCN(C(=O)CF)C[C@H]1C(=O)O", "relative_enthalpy_kcal_per_mol": 4.5}

C15H12ClF

{"isomer": "Fc1ccc(/C=C/Cc2ccc(Cl)cc2)cc1", "relative_enthalpy_kcal_per_mol": 0.0}
{"isomer": "Fc1ccc(/C=C\\Cc2ccc(Cl)cc2)cc1", "relative_enthalpy_kcal_per_mol": 2.0}